**Calculated isomers (isolated molecules, 298.15 K)**

C5H9NO4S (±0.9 kJ/mol):

isomer: relative enthalpy (kJ/mol)
CS(=O)(=O)CO/C=C\C(N)=O: 4
CS(=O)(=O)CO/C=C/C(N)=O: 0

C21H20N2S (±1.4 kJ/mol):

C=C[C@H](c1nccc2ccc3ncccc3c12)[C@H]1C[C@@H]2CSC[C@@H]21: 0
C=C[C@H](c1nccc2ccc3ncccc3c12)[C@H]1C[C@H]2CSC[C@H]21: 4
C=C[C@H](c1nccc2ccc3ncccc3c12)[C@H]1C[C@H]2CSC[C@@H]21: 61
C=C[C@H](c1nccc2ccc3ncccc3c12)[C@@H]1C[C@H]2CSC[C@H]21: 0

C9H16O2 (±0.9 kJ/mol):

C#CC[C@H](O)[C@H](O)CC(C)C: 5
C#CC[C@H](O)[C@@H](O)CC(C)C: 0

C7H15NO2 (±0.8 kJ/mol):

CC/N=C(\CCCO)OC: 0
CC/N=C(/CCCO)OC: 13

C12H23NS (±1 kJ/mol):

C1CCS[C@H]2CCCCNC[C@H]2CC1: 0
C1CCS[C@H]2CCCCNC[C@@H]2CC1: 8

C8H11F3N2O5 (±1.2 kJ/mol):

CC(=O)[C@]1(OC(F)(F)F)CCN(C(=O)O)[C@H]1NO: 17
CC(=O)[C@]1(OC(F)(F)F)CCN(C(=O)O)[C@@H]1NO: 0

C16H15BrN4OS (±4 kJ/mol):

CNCC(=O)c1c(C)sc(/C=N/c2ccc3cn[nH]c3c2)c1Br: 81
O=C(Nc1cccc(Br)c1)[C@]12CCCS[C@H]1Cc1ncnnc12: 0

C17H18N4 (±4 kJ/mol):

CC(C)(C)c1cccc(/N=C/c2ccc3n[nH]nc3c2)c1: 65
CC(C)(C)c1nccc2ccc(/N=N/c3cc[nH]c3)cc12: 89
Cc1ncc2cncc(Cc3ccccc3N(C)C)c2n1: 0
CC(C)(C)c1ncc(/N=C/c2ccccc2)c2[nH]ncc12: 22
CC(C)(C/N=N/c1ccc2[nH]cnc2c1)c1ccccc1: 57